**Calculated bonds broken and formed (isolated molecules, 298.15 K, bond dissociation enthalpies in kJ/mol, ±1.8 kJ/mol)**

CCC(C)=NC + Cl (hydrogen chloride) → CN=C(C)CCCl + [H][H] (hydrogen)
Broken: C-H in CCC(C)=NC 425.4, Cl-H in Cl (hydrogen chloride) 431.1
Formed: C-Cl in CN=C(C)CCCl 358.3, H-H in [H][H] (hydrogen) 435.4
ΔH = 856.5 - 793.7 = 62.8 kJ/mol